Effects of one substituent (computed, gas phase, 298.15 K, machine-learned potential, ±2 kJ/mol)

Bond dissociation enthalpy

substituent,molecule,product,bond dissociation enthalpy (kJ/mol)
nitro,NC(C[N+](=O)[O-])CC(F)(F)F,N[C](C[N+](=O)[O-])CC(F)(F)F + [H],368.9
methylthio,CSCC(N)CC(F)(F)F,CSC[C](N)CC(F)(F)F + [H],369.5
trifluoromethyl,NC(CC(F)(F)F)CC(F)(F)F,N[C](CC(F)(F)F)CC(F)(F)F + [H],377.1
ethyl,CCCC(N)CC(F)(F)F,CCC[C](N)CC(F)(F)F + [H],378.9
amino,NCC(N)CC(F)(F)F,NC[C](N)CC(F)(F)F + [H],380.8

Deprotonation enthalpy

substituent,molecule,product,deprotonation enthalpy (kJ/mol)
carboxy,CP(C)CC(=O)C(O)C(=O)O,CP(C)[CH-]C(=O)C(O)C(=O)O,1407.9
acetamido,CC(=O)NC(O)C(=O)CP(C)C,CC(=O)NC(O)C(=O)[CH-]P(C)C,1429.2
silyl,CP(C)CC(=O)C(O)[SiH3],CP(C)[CH-]C(=O)C(O)[SiH3],1437.8
isopropyl,CC(C)C(O)C(=O)CP(C)C,CC(C)C(O)C(=O)[CH-]P(C)C,1449.6
H,CP(C)CC(=O)CO,CP(C)[CH-]C(=O)CO,1451.8

Imine formation with methylamine with CN

substituent,molecule,product,reaction enthalpy (kJ/mol)
trifluoromethyl,O=C(CC(O)CCl)CC(F)(F)F,CN=C(CC(O)CCl)CC(F)(F)F + O,-13.1
nitro,O=C(CC(O)CCl)C[N+](=O)[O-],CN=C(CC(O)CCl)C[N+](=O)[O-] + O,-7.8
H,CC(=O)CC(O)CCl,CN=C(C)CC(O)CCl + O,-6.9
2-furyl,O=C(Cc1ccco1)CC(O)CCl,CN=C(Cc1ccco1)CC(O)CCl + O,-3.8
trimethylsilyl,C[Si](C)(C)CC(=O)CC(O)CCl,CN=C(CC(O)CCl)C[Si](C)(C)C + O,-3.0